## Reaction energies (computed, gas phase, 298.15 K, ±0.6 kcal/mol)

reaction                                     type                                ΔH (kcal/mol)
CB(C)COC(C)=O + O → CB(C)CO + CC(=O)O        hydrolysis of the C(=O)-O bond      5.0
CB(C)COC(C)=O + ClCl → CB(CCl)COC(C)=O + Cl  chlorination of a saturated carbon  -26.2
CB(C)COC(C)=O + ClCl → CB(C)COC(=O)CCl + Cl  chlorination of a saturated carbon  -23.0